**Calculated geometry (isolated molecules, Å, at the energy minimum)**

47
C18H25NO2S
H -1.1842 -2.2027 -2.3431
C 3.4102 1.4050 -0.1671
H 1.3076 0.8420 3.3043
C 2.1572 2.3143 -0.3643
C -0.1328 2.1551 1.0991
H 0.4736 -0.5890 2.6644
H 2.4284 3.3589 -0.5023
H 0.3055 -1.2723 -2.3006
H 1.1654 -1.8639 1.1481
N -1.3768 -1.5488 0.6312
O 0.9859 -0.0826 0.0950
H -0.6759 1.8619 0.1999
H 1.5815 1.9924 -1.2297
C -3.1414 2.0554 -1.7442
H 0.9322 -4.2382 1.4737
H 1.7587 -1.9004 -0.5239
H -3.7857 2.9233 -1.7206
H -0.4540 -5.3210 1.2691
C 3.1196 0.4878 1.0586
H -4.2330 1.0063 -0.2160
H 4.3083 1.9959 0.0036
H 3.5854 0.8063 -1.0585
H -3.0003 -2.2142 -0.4859
H -0.7238 -3.6577 1.8309
C -0.1157 -4.2908 1.1881
O -0.4036 1.1890 2.1504
C -1.2110 0.9081 -2.6224
H -1.8389 2.8645 -3.2464
H 3.5986 0.8728 1.9595
C -3.3973 0.9750 -0.9035
C 1.3674 2.0730 0.9127
C -1.4740 -0.1792 -1.7974
C -2.6870 -1.2988 0.0218
H -3.4108 -1.0894 0.8077
C 0.7825 0.4304 2.4375
C 0.9861 -1.4965 0.1351
H -0.3517 0.8862 -3.2811
H 3.4635 -0.5344 0.9068
S -0.3805 -3.7837 -0.5200
C -0.3826 -1.9611 -0.3471
C -2.0462 2.0225 -2.6007
C -0.6436 -1.4296 -1.7880
H -0.4841 3.1267 1.4409
C 1.6128 0.5957 1.1847
C -2.5722 -0.1431 -0.9324
H 1.8491 2.6165 1.7317
H -1.0728 -0.6678 1.0407

Structure: CS[C@@]1(CO[C@@]23CCC[C@H]2COC3)Cc2ccccc2CN1

47
C18H25NO2S
C -2.7525 0.9881 0.1101
H 0.1158 -0.6192 1.4199
H 1.0450 1.8853 -1.0006
H 1.6488 -3.9149 -0.7725
H 3.9704 -1.4077 0.2244
C 2.1482 -2.0103 -1.7427
H 1.7820 1.2730 0.4985
C 2.3463 -0.6925 -1.0087
N -1.4137 0.9639 -0.4605
H 2.9937 -0.3148 -4.1932
H -1.2138 0.0610 -0.8751
H 3.1518 -2.4120 -1.9139
C 3.0802 0.1326 -2.0492
O 1.0317 -0.1704 -0.8000
C -0.7054 3.8981 -0.3613
C 2.8994 -1.2023 0.3038
S -0.5237 2.9417 1.1576
C -1.9387 -0.6496 3.4358
C -3.1998 -0.9928 3.8996
C -1.7724 -0.0131 2.2035
C 1.4980 -2.8432 -0.6627
C -4.3221 -0.6986 3.1289
H -3.4339 0.5541 -0.6221
H -1.0637 -0.8773 4.0320
H 1.5925 0.5519 -3.5976
H 0.2037 0.7434 2.5269
C 0.9743 1.1212 -0.2223
H 1.7325 -2.3031 -3.8675
H -1.2032 4.8261 -0.0916
C -4.1639 -0.0663 1.9049
O 2.1778 -2.4232 0.5400
C 2.3090 -0.2294 -3.3513
H 0.4309 -2.6312 -0.5722
H -1.3237 3.3377 -1.0587
H 2.7266 -0.5401 1.1508
H 0.4933 -1.4052 -2.9931
H 4.1190 -0.1938 -2.1054
H -3.3100 -1.4864 4.8548
H 0.2552 4.1268 -0.8152
H -5.0328 0.1655 1.3009
H -5.3094 -0.9640 3.4794
H -3.0475 2.0325 0.2422
C -2.8962 0.2767 1.4321
C 1.5647 -1.5741 -3.0775
C -0.3840 0.3091 1.7136
C -0.3593 1.2455 0.4998
H 3.0788 1.2015 -1.8447

Structure: CS[C@@]1(CO[C@]23CCC[C@@H]2COC3)Cc2ccccc2CN1

47
C18H25NO2S
H 3.8285 0.2174 -0.0875
H 0.7582 2.4253 -1.8528
H -1.5074 0.6950 0.2081
C 0.7313 -0.1108 1.0138
H -1.5245 0.1343 3.4609
H 2.9529 1.7525 1.5714
H 2.5642 -0.5470 -1.0898
H 3.0462 2.2791 -3.4056
C -2.0014 -2.3616 -0.4753
H -3.6978 0.2606 0.6608
O 3.6632 0.9721 -1.9674
C -0.5784 -0.8841 1.0260
C 2.4140 3.6817 -1.1451
H 1.5271 2.7495 1.2421
H 1.9826 0.8706 -3.1707
H 4.2143 2.9451 -0.2008
O 0.7253 0.7362 -0.1238
C 1.8088 2.3363 -1.5835
H -3.2614 -0.8549 1.9430
C -0.8304 -0.6264 3.8110
C -4.5546 -3.2669 -1.1710
H 0.1238 -0.1713 4.0635
N -1.6666 0.0772 0.9948
H 1.6128 4.3696 -0.8717
H 3.4364 4.2306 0.7246
C 2.4136 2.2930 0.7940
H -0.2042 -1.3474 -1.0149
H -5.2730 -1.6393 0.0239
H 1.5627 -0.8221 0.9738
C -2.1640 -3.4800 -1.2957
C 3.2509 3.3611 0.0965
C 1.9608 1.3949 -0.3597
C -4.3995 -2.1587 -0.3516
H -3.5346 -4.8020 -2.2799
H -1.2351 -1.1178 4.6923
H 0.8163 0.4847 1.9257
C -0.6163 -1.8692 -0.1468
S -0.6574 -1.8977 2.5440
H -1.2853 -3.9981 -1.6595
H 2.9936 4.1509 -1.9394
C -3.1303 -1.6973 0.0005
C -3.4273 -3.9341 -1.6443
C -2.9912 -0.5223 0.9368
C 3.0499 0.4004 -0.8258
H 0.0418 -2.7175 0.0590
C 2.6051 1.6173 -2.6638
H -5.5438 -3.6090 -1.4403

Structure: CS[C@@]1(CO[C@]23CCC[C@H]2COC3)Cc2ccccc2CN1